# Electron affinities of radicals, computed (isolated molecules, 298.15 K, ±0.7 kcal/mol)

radical: anion | electron affinity (kcal/mol)
COc1c(N)c(C#CC(N)=O)cc([NH])c1F: COc1c(N)c(C#CC(N)=O)cc([NH-])c1F | 42.1
COc1c(O)cc(CCO)cc1NC(=O)[C]1CC2CCC2C1: COc1c(O)cc(CCO)cc1NC(=O)[C-]1CC2CCC2C1 | 43.3
COc1c([NH])c(C#CC(N)=O)cc(N)c1F: COc1c([NH-])c(C#CC(N)=O)cc(N)c1F | 51.6
COc1c(O)cc(CC[O])cc1NC(=O)C1CC2CCC2C1: COc1c(O)cc(CC[O-])cc1NC(=O)C1CC2CCC2C1 | 53.3
COc1c([O])cc(CCO)cc1NC(=O)C1CC2CCC2C1: COc1c([O-])cc(CCO)cc1NC(=O)C1CC2CCC2C1 | 58.4
COc1c(O)cc(CCO)cc1[N]C(=O)C1CC2CCC2C1: COc1c(O)cc(CCO)cc1[N-]C(=O)C1CC2CCC2C1 | 68.0
COc1c(N)c(C#CC([NH])=O)cc(N)c1F: COc1c(N)c(C#CC([NH-])=O)cc(N)c1F | 76.9
COc1c([N]C(=O)c2ncno2)cccc1C(=O)O: COc1c([N-]C(=O)c2ncno2)cccc1C(=O)O | 88.7
COc1c(NC(=O)c2ncno2)cccc1C([O])=O: COc1c(NC(=O)c2ncno2)cccc1C(=O)[O-] | 90.8